Relaxed molecules, computed positions (bohr). Atoms in the order of the SMILES, hydrogens last

**C=C(/C=C\S)c1ccc(C(F)(F)F)cc1**

24
C=C(/C=C\S)c1ccc(C(F)(F)F)cc1
C -4.959 -0.954 1.266
C -3.107 0.626 0.547
C -3.608 3.223 -0.289
C -5.542 4.008 -1.726
S -7.956 2.078 -2.923
C -0.427 -0.189 0.541
C 0.504 -1.857 2.360
C 3.011 -2.632 2.322
C 4.619 -1.732 0.453
C 7.354 -2.469 0.404
F 8.855 -0.519 1.013
F 7.877 -4.338 2.018
F 8.073 -3.239 -1.897
C 3.730 -0.060 -1.369
C 1.227 0.711 -1.315
H -4.557 -2.893 1.770
H -6.900 -0.335 1.382
H -2.237 4.643 0.259
H -5.690 5.986 -2.210
H -8.760 3.752 -4.633
H -0.735 -2.521 3.844
H 3.716 -3.912 3.746
H 4.987 0.627 -2.824
H 0.530 1.995 -2.742

**O=C(O)C/C=N\C(=O)C[C@H]1CO1**

21
O=C(O)C/C=N\C(=O)C[C@H]1CO1
O 7.339 -0.969 -2.367
C 5.463 -0.634 -1.139
O 5.551 0.278 1.209
C 2.820 -1.232 -2.153
C 1.674 -3.366 -0.687
N 0.055 -3.195 1.085
C -0.775 -0.883 2.006
O 0.662 0.666 2.932
C -3.598 -0.507 1.977
C -4.339 1.513 0.103
C -2.884 3.816 -0.307
O -2.746 1.747 -2.067
H 3.859 0.421 1.942
H 3.055 -1.785 -4.117
H 1.627 0.441 -2.044
H 2.322 -5.257 -1.153
H -4.206 0.049 3.866
H -4.516 -2.279 1.483
H -6.340 1.569 -0.333
H -1.182 4.129 0.780
H -3.838 5.473 -1.028

**Br[C@H](CCCc1ccccc1)c1ccccc1**

34
Br[C@H](CCCc1ccccc1)c1ccccc1
Br 6.780 2.752 -0.509
C 3.916 1.120 -2.256
C 1.522 2.577 -1.636
C -0.765 1.514 -3.029
C -3.224 2.820 -2.243
C -3.776 2.508 0.532
C -4.288 0.120 1.532
C -4.723 -0.197 4.103
C -4.652 1.875 5.719
C -4.148 4.262 4.746
C -3.715 4.569 2.170
C 3.844 -1.625 -1.564
C 4.578 -3.432 -3.327
C 4.468 -5.996 -2.750
C 3.620 -6.770 -0.390
C 2.885 -4.973 1.387
C 2.997 -2.418 0.807
H 4.396 1.319 -4.244
H 1.197 2.514 0.398
H 1.797 4.559 -2.133
H -0.922 -0.510 -2.653
H -0.502 1.721 -5.066
H -4.780 2.040 -3.350
H -3.113 4.831 -2.692
H -4.339 -1.505 0.290
H -5.122 -2.059 4.844
H -4.991 1.632 7.718
H -4.089 5.884 5.985
H -3.317 6.430 1.422
H 5.239 -2.829 -5.168
H 5.043 -7.376 -4.139
H 3.530 -8.758 0.067
H 2.224 -5.566 3.228
H 2.432 -1.036 2.204

**COCC(=O)OCOc1ccccc1**

26
COCC(=O)OCOc1ccccc1
C 4.703 0.952 1.395
O 4.840 3.306 0.129
C 3.422 5.170 1.339
C 0.572 4.900 1.115
O -0.886 5.950 2.498
O -0.104 3.432 -0.860
C -2.737 2.923 -1.082
O -3.444 0.901 0.436
C -2.687 -1.475 -0.288
C -3.721 -3.453 1.109
C -3.082 -5.926 0.531
C -1.415 -6.445 -1.440
C -0.389 -4.461 -2.812
C -0.999 -1.961 -2.244
H 5.381 1.128 3.340
H 2.776 0.210 1.408
H 5.912 -0.347 0.369
H 3.917 6.975 0.481
H 3.842 5.284 3.361
H -3.820 4.535 -0.434
H -3.044 2.519 -3.073
H -5.016 -3.010 2.623
H -3.892 -7.453 1.618
H -0.924 -8.373 -1.892
H 0.918 -4.837 -4.335
H -0.124 -0.446 -3.288

**NC[C@H]1COC(=O)[C@H]1c1ccccc1**

27
NC[C@H]1COC(=O)[C@H]1c1ccccc1
N -3.404 -0.780 -5.000
C -1.966 -0.950 -2.647
C -2.512 1.366 -1.025
C -5.257 1.405 -0.163
O -5.311 -0.066 2.130
C -2.987 -0.156 3.185
O -2.582 -1.235 5.130
C -1.145 1.325 1.538
C 1.549 0.418 1.521
C 2.225 -2.055 2.120
C 4.730 -2.827 1.937
C 6.590 -1.143 1.156
C 5.932 1.333 0.568
C 3.430 2.103 0.758
H -3.366 -2.449 -5.926
H -2.606 0.507 -6.165
H 0.073 -1.126 -2.928
H -2.584 -2.645 -1.640
H -2.049 3.064 -2.099
H -5.908 3.310 0.279
H -6.526 0.524 -1.511
H -1.184 3.248 2.301
H 0.804 -3.369 2.769
H 5.228 -4.749 2.417
H 8.534 -1.749 1.020
H 7.365 2.664 -0.024
H 2.925 4.035 0.308

**Cc1ccc(/C=C\Cc2ccc(C#N)cc2)cc1**

33
Cc1ccc(/C=C\Cc2ccc(C#N)cc2)cc1
C -3.166 -9.031 1.348
C -2.724 -6.300 1.984
C -3.820 -5.225 4.130
C -3.421 -2.708 4.728
C -1.936 -1.151 3.187
C -1.585 1.509 3.914
C -1.408 3.529 2.398
C -1.612 3.558 -0.426
C 0.868 3.951 -1.790
C 0.868 4.970 -4.226
C 3.099 5.293 -5.559
C 5.391 4.594 -4.452
C 7.710 4.929 -5.814
N 9.580 5.206 -6.916
C 5.423 3.584 -2.019
C 3.171 3.270 -0.706
C -0.808 -2.238 1.063
C -1.205 -4.772 0.477
H -5.159 -9.386 0.971
H -2.095 -9.588 -0.315
H -2.605 -10.253 2.909
H -4.989 -6.379 5.348
H -4.280 -1.916 6.408
H -1.532 1.852 5.936
H -1.136 5.354 3.289
H -2.890 5.083 -0.979
H -2.468 1.802 -1.088
H -0.904 5.522 -5.084
H 3.084 6.086 -7.439
H 7.202 3.055 -1.168
H 3.204 2.503 1.187
H 0.437 -1.129 -0.116
H -0.298 -5.569 -1.174